Isomers (computed, gas phase, 298.15 K):

**C11H10BrN7O2 (±0.3 kcal/mol)**

isomer,ΔH relative to the lowest isomer listed (kcal/mol)
CO/N=C/n1cc(C#Cn2nnc(C)n2)c(/C=N/O)c1Br,0.0
CO/N=C\n1cc(C#Cn2nnc(C)n2)c(/C=N/O)c1Br,0.6
CO/N=C/n1cc(C#Cn2nnc(C)n2)c(/C=N\O)c1Br,2.3
CO/N=C\n1cc(C#Cn2nnc(C)n2)c(/C=N\O)c1Br,3.1

**C6H10O4S (±0.5 kcal/mol)**

isomer,ΔH relative to the lowest isomer listed (kcal/mol)
CCC(=O)C(=O)CS(C)(=O)=O,0.0
C[S@@](=O)CO/C=C\CC(=O)O,14.3
COC(=O)CO/C=C/[S@@](C)=O,27.6
C=C[C@@H](O)O/C=C/S(C)(=O)=O,28.7
COCC(=O)C(=O)C[S@@](C)=O,29.1

**C15H18N4O3 (±0.3 kcal/mol)**

isomer,ΔH relative to the lowest isomer listed (kcal/mol)
C[N@@]1[C@@H]2CCC[C@H](C(=O)[C@H]3CNc4cncnc43)[C@@]21C(=O)O,0.0
C[N@@]1[C@@H]2CCC[C@@H](C(=O)[C@H]3CNc4cncnc43)[C@]21C(=O)O,32.1
C[N@@]1[C@@H]2CCC[C@@H](C(=O)[C@@H]3CNc4cncnc43)[C@]21C(=O)O,32.1
C[N@@]1[C@H]2CCC[C@@H](C(=O)[C@@H]3CNc4cncnc43)[C@@]21C(=O)O,38.9

**C7H11ClO2 (±0.2 kcal/mol)**

isomer,ΔH relative to the lowest isomer listed (kcal/mol)
C=C[C@@H](OC)O/C=C\CCl,0.0
C=C[C@@H](OC)O/C=C/CCl,0.6

**C10H16O4 (±0.6 kcal/mol)**

isomer,ΔH relative to the lowest isomer listed (kcal/mol)
CC(=O)O[C@H]1CC[C@H](OC(C)=O)CC1,0.0
CC(=O)O[C@@H]1CCC[C@@H](OC(C)=O)C1,0.3

**C16H16N4O2 (±0.9 kcal/mol)**

isomer,ΔH relative to the lowest isomer listed (kcal/mol)
CC(=O)Nc1cc2c(cc1/C=C/c1ccnnn1)OC[C@@H]2C,0.0
C#Cc1cc(C(=O)C2CCCC2)c(C(=O)c2ncn[nH]2)n1C,3.6
C#C[C@@H]1CCOCC[C@@H]1C(=O)Nc1cnnc2ncccc12,23.0